## Computed geometry (isolated molecules, Å, at the energy minimum)

17
C5H4F3NO4
O 0.6610 -0.9961 1.0001
O 0.5562 0.4785 2.6913
O -0.1707 3.3907 1.0435
C 0.3552 1.2399 0.3763
H 1.2966 1.7558 0.2064
O -1.7990 1.9663 0.8299
C 0.5534 -0.9617 -0.4204
N -0.6260 2.2930 0.7794
C 0.5233 0.2470 1.5287
F -0.3965 -2.1227 -2.1927
C -0.1013 0.3736 -0.7761
F -1.4815 -2.1537 -0.3262
C -0.2659 -2.1587 -0.8617
F 0.3284 -3.3005 -0.5351
H 1.5469 -1.0709 -0.8555
H -1.1851 0.2806 -0.7379
H 0.2050 0.7389 -1.7502

Structure: O=C1O[C@@H](C(F)(F)F)C[C@H]1[N+](=O)[O-]